## Bonds broken and formed, computed (gas phase, 298.15 K, bond dissociation enthalpies in kcal/mol, machine-learned potential, ±0.5 kcal/mol)

O=C(O)CC(=O)OS + N (ammonia) → NS + O=C(O)CC(=O)O (malonic acid): ΔH -8.2 kcal/mol
  broken: S-O in O=C(O)CC(=O)OS 62.4, N-H in N (ammonia) 107.2
  formed: S-N in NS 66.6, O-H in O=C(O)CC(=O)O (malonic acid) 111.2

C=CC(C(=O)O)C(=O)O + ClCl (chlorine) → C=CC(Cl)(C(=O)O)C(=O)O + Cl (hydrogen chloride): ΔH -22.2 kcal/mol
  broken: C-H in C=CC(C(=O)O)C(=O)O 81.7, Cl-Cl in ClCl (chlorine) 57.8
  formed: C-Cl in C=CC(Cl)(C(=O)O)C(=O)O 58.7, H-Cl in Cl (hydrogen chloride) 103.0

N#CC(C(=O)O)C(=O)O + [H][H] (hydrogen) → N#CCC(=O)O + O=CO (formic acid): ΔH -10.6 kcal/mol
  broken: C-C in N#CC(C(=O)O)C(=O)O 74.6, H-H in [H][H] (hydrogen) 104.1
  formed: C-H in N#CCC(=O)O 90.9, C-H in O=CO (formic acid) 98.4